## Bonds broken and formed (computed, isolated molecules, 298.15 K, bond dissociation enthalpies in kJ/mol, ±1.9 kJ/mol)

CC(C)(C)C=[O+][O-] + water, O -> methanol, CO + CC(C)C=[O+][O-]; broken C-C in CC(C)(C)C=[O+][O-] 214.5, O-H in water, O 496.4; formed C-O in methanol, CO 384.1, C-H in CC(C)C=[O+][O-] 262.8; ΔH 710.9 - 646.9 = 64.0 kJ/mol